**Reaction thermochemistry (calculated, isolated molecules, 298.15 K, ±3 kJ/mol)**

reaction: type | heat of reaction (kJ/mol) | Gibbs energy of reaction (kJ/mol) | log10 K
CC1CCCC1(O)Br = CC1CCC=C1Br + water (O): loss of water | 57.5 | 8.5 | -1.5
CC1CCCC1(O)Br = CC1=C(O)CCC1 + hydrogen bromide (Br): loss of hydrogen bromide | 64.0 | 15.7 | -2.7
CC1CCCC1B(O)O + chlorine (ClCl) = OB(O)C1CCCC1CCl + hydrogen chloride (Cl): chlorination of a saturated carbon | -114.6 | -111.4 | 19.5
CC1CCCC1B(O)O + chlorine (ClCl) = CC1C(Cl)CCC1B(O)O + hydrogen chloride (Cl): chlorination of a saturated carbon | -136.3 | -131.1 | 23.0
CC1CCCC2CC2C1 + chlorine (ClCl) = ClCC1CCCC2CC2C1 + hydrogen chloride (Cl): chlorination of a saturated carbon | -119.6 | -116.6 | 20.4
CC1CCCC2CC2C1 + chlorine (ClCl) = CC1CCCC2C(Cl)C2C1 + hydrogen chloride (Cl): chlorination of a saturated carbon | -117.7 | -115.4 | 20.2
CC1CCCCC2OC12 + water (O) = CC1CCCCC(O)C1O: opening of the epoxide with water | -81.5 | -37.2 | 6.5
CC1CCCCC2OC12 + chlorine (ClCl) = CC1CCCCC2OC12Cl + hydrogen chloride (Cl): chlorination of a saturated carbon | -137.3 | -134.5 | 23.6
CC1CCCCCC1 + chlorine (ClCl) = CC1CCCCCC1Cl + hydrogen chloride (Cl): chlorination of a saturated carbon | -133.2 | -130.3 | 22.8
CC1CCCCCC1 + chlorine (ClCl) = ClCC1CCCCCC1 + hydrogen chloride (Cl): chlorination of a saturated carbon | -121.5 | -120.2 | 21.1
CC1CCCCCN1 + chlorine (ClCl) = CC1CCCC(Cl)CN1 + hydrogen chloride (Cl): chlorination of a saturated carbon | -138.5 | -136.0 | 23.8
CC1CCCCCN1 + chlorine (ClCl) = ClCC1CCCCCN1 + hydrogen chloride (Cl): chlorination of a saturated carbon | -123.8 | -122.0 | 21.4
CC1CCCCCO1 + chlorine (ClCl) = CC1(Cl)CCCCCO1 + hydrogen chloride (Cl): chlorination of a saturated carbon | -154.7 | -150.8 | 26.4
CC1CCCCCO1 + chlorine (ClCl) = CC1CCCC(Cl)CO1 + hydrogen chloride (Cl): chlorination of a saturated carbon | -132.0 | -130.5 | 22.9
CC1CCCCCS1 + hydrogen peroxide (OO) = CC1CCCCCS1=O + water (O): oxidation of the sulfur atom with hydrogen peroxide | -214.8 | -209.1 | 36.6
CC1CCCCCS1 + chlorine (ClCl) = CC1(Cl)CCCCCS1 + hydrogen chloride (Cl): chlorination of a saturated carbon | -132.6 | -128.3 | 22.5
CC1CCCCS1 + chlorine (ClCl) = CC1CCC(Cl)CS1 + hydrogen chloride (Cl): chlorination of a saturated carbon | -128.6 | -125.7 | 22.0
CC1CCCCS1 + hydrogen peroxide (OO) = CC1CCCCS1=O + water (O): oxidation of the sulfur atom with hydrogen peroxide | -221.7 | -215.6 | 37.8
CC1CCCN1B(O)O + chlorine (ClCl) = OB(O)N1CCCC1CCl + hydrogen chloride (Cl): chlorination of a saturated carbon | -122.8 | -119.5 | 20.9
CC1CCCN1B(O)O + chlorine (ClCl) = CC1CC(Cl)CN1B(O)O + hydrogen chloride (Cl): chlorination of a saturated carbon | -125.0 | -123.0 | 21.5
CC1CCCNC1 + chlorine (ClCl) = CC1CCCNC1Cl + hydrogen chloride (Cl): chlorination of a saturated carbon | -134.9 | -132.6 | 23.2
CC1CCCNC1 + chlorine (ClCl) = CC1(Cl)CCCNC1 + hydrogen chloride (Cl): chlorination of a saturated carbon | -145.9 | -141.9 | 24.9
CC1CCCOC1 + chlorine (ClCl) = CC1COCCC1Cl + hydrogen chloride (Cl): chlorination of a saturated carbon | -133.3 | -131.1 | 23.0
CC1CCCOC1 + chlorine (ClCl) = ClCC1CCCOC1 + hydrogen chloride (Cl): chlorination of a saturated carbon | -117.8 | -116.0 | 20.3